Reaction thermochemistry (computed, isolated molecules, 298.15 K, ±2 kJ/mol)

reaction,type,ΔH (kJ/mol)
NCC(=O)NCC(=O)O = CNC(=O)CN + O=C=O (carbon dioxide),loss of carbon dioxide,-24.1
NCC(=O)NCC(=O)O + ClCl (chlorine) = NC(Cl)C(=O)NCC(=O)O + Cl (hydrogen chloride),chlorination of a saturated carbon,-130.8
NCC(=O)NCC(=O)O + ClCl (chlorine) = NCC(=O)NC(Cl)C(=O)O + Cl (hydrogen chloride),chlorination of a saturated carbon,-111.4
NCC(=O)NCC(=O)O + CN (methylamine) = CNC(=O)CNC(=O)CN + O (water),condensation of the acid with methylamine,-36.5
O=[N+]([O-])C(O)S + ClCl (chlorine) = O=[N+]([O-])C(O)(S)Cl + Cl (hydrogen chloride),chlorination of a saturated carbon,-107.4
O=[N+]([O-])C(O)S = O=C(S)[N+](=O)[O-] + [H][H] (hydrogen),loss of hydrogen from the alcohol,65.9
O=[N+]([O-])C(O)S + 3 [H][H] (hydrogen) = NC(O)S + 2 O (water),reduction of the nitro group with hydrogen,-460.6